Conformers, calculated (isolated molecules, atoms numbered as in the SMILES, hydrogens last, from a machine-learned potential, ±0.004 eV)

CN(CBr)N=O

conformer	shape	relative energy (eV)
1	C1-N2-C3-Br4 -66°; C1-N2-N5-O6 -7°	0.000
2	C1-N2-C3-Br4 70°; C1-N2-N5-O6 6°	0.024
3	C1-N2-C3-Br4 -76°; C1-N2-N5-O6 170°	0.034

CN(CC1CCC1)N=O

conformer	shape	relative energy (eV)
1	C1-N2-C3-C4 67°; N2-C3-C4-C5 167°; C1-N2-N8-O9 2°	0.000
2	C1-N2-C3-C4 -71°; N2-C3-C4-C5 73°; C1-N2-N8-O9 -1°	0.006
3	C1-N2-C3-C4 -93°; N2-C3-C4-C5 176°; C1-N2-N8-O9 177°	0.009
4	C1-N2-C3-C4 -81°; N2-C3-C4-C5 -172°; C1-N2-N8-O9 179°	0.022
5	C1-N2-C3-C4 -87°; N2-C3-C4-C5 -53°; C1-N2-N8-O9 3°	0.052

CN(CCCO)N=O

conformer	shape	relative energy (eV)
1	C1-N2-C3-C4 -84°; N2-C3-C4-C5 -62°; C3-C4-C5-O6 -60°; C4-C5-O6-H18 79°; C1-N2-N7-O8 178°; hydrogen bond O6-H···O8 2.00 Å	0.000
2	C1-N2-C3-C4 -72°; N2-C3-C4-C5 177°; C3-C4-C5-O6 -64°; C4-C5-O6-H18 180°; C1-N2-N7-O8 -2°	0.133
3	C1-N2-C3-C4 -85°; N2-C3-C4-C5 -65°; C3-C4-C5-O6 179°; C4-C5-O6-H18 -179°; C1-N2-N7-O8 179°	0.153
4	C1-N2-C3-C4 -72°; N2-C3-C4-C5 176°; C3-C4-C5-O6 -63°; C4-C5-O6-H18 -73°; C1-N2-N7-O8 -2°	0.164

CN(CCF)N=O

conformer	shape	relative energy (eV)
1	C1-N2-C3-C4 96°; N2-C3-C4-F5 -65°; C1-N2-N6-O7 -178°	0.000
2	C1-N2-C3-C4 -74°; N2-C3-C4-F5 66°; C1-N2-N6-O7 -1°	0.023
3	C1-N2-C3-C4 -99°; N2-C3-C4-F5 178°; C1-N2-N6-O7 180°	0.074
4	C1-N2-C3-C4 -62°; N2-C3-C4-F5 -61°; C1-N2-N6-O7 -2°	0.077

CN(CCO)N=O

conformer	shape	relative energy (eV)
1	C1-N2-C3-C4 -174°; N2-C3-C4-O5 -70°; C3-C4-O5-H15 70°; C1-N2-N6-O7 3°; hydrogen bond O5-H···N6 2.18 Å	0.000
2	C1-N2-C3-C4 -100°; N2-C3-C4-O5 -78°; C3-C4-O5-H15 22°; C1-N2-N6-O7 178°; hydrogen bond O5-H···O7 1.93 Å	0.010
3	C1-N2-C3-C4 -78°; N2-C3-C4-O5 65°; C3-C4-O5-H15 -174°; C1-N2-N6-O7 0°	0.015
4	C1-N2-C3-C4 -75°; N2-C3-C4-O5 64°; C3-C4-O5-H15 77°; C1-N2-N6-O7 0°	0.066
5	C1-N2-C3-C4 -72°; N2-C3-C4-O5 175°; C3-C4-O5-H15 72°; C1-N2-N6-O7 -1°	0.068

CN(CCc1ccccc1)N=O

conformer	shape	relative energy (eV)
1	C1-N2-C3-C4 -86°; N2-C3-C4-C5 60°; C3-C4-C5-C6 -100°; C1-N2-N11-O12 1°	0.000
2	C1-N2-C3-C4 -94°; N2-C3-C4-C5 -178°; C3-C4-C5-C6 -96°; C1-N2-N11-O12 177°	0.019
3	C1-N2-C3-C4 -70°; N2-C3-C4-C5 -180°; C3-C4-C5-C6 -96°; C1-N2-N11-O12 -2°	0.023
4	C1-N2-C3-C4 -66°; N2-C3-C4-C5 -61°; C3-C4-C5-C6 -80°; C1-N2-N11-O12 -1°	0.027
5	C1-N2-C3-C4 -61°; N2-C3-C4-C5 -51°; C3-C4-C5-C6 -50°; C1-N2-N11-O12 180°	0.058